## Computed conformers (gas phase, atoms numbered as in the SMILES, hydrogens last, from a machine-learned potential, ±0.1 kcal/mol)

### N#C[C@]12CCC[C@@]1(O)NCC2

conformer	shape	relative energy (kcal/mol)
1	C6-C7-O8-H18 -68°	0.00
2	C6-C7-O8-H18 179°	0.23
3	C6-C7-O8-H18 -159°	1.76
4	C6-C7-O8-H18 34°	2.30
5	C6-C7-O8-H18 100°	2.53

### N#C[C@]12CCC[C@H]1SCN2CCC[C@H]1CCC[C@@H]1OC(F)(F)F

conformer	shape	relative energy (kcal/mol)
1	C9-N10-C11-C12 68°; N10-C11-C12-C13 53°; C11-C12-C13-C14 69°; C12-C13-C14-C15 80°; C17-C18-O19-C20 151°	0.00
2	C9-N10-C11-C12 72°; N10-C11-C12-C13 58°; C11-C12-C13-C14 -176°; C12-C13-C14-C15 176°; C17-C18-O19-C20 90°	0.46
3	C9-N10-C11-C12 71°; N10-C11-C12-C13 55°; C11-C12-C13-C14 177°; C12-C13-C14-C15 70°; C17-C18-O19-C20 144°	0.84
4	C9-N10-C11-C12 72°; N10-C11-C12-C13 178°; C11-C12-C13-C14 -71°; C12-C13-C14-C15 78°; C17-C18-O19-C20 96°	2.25
5	C9-N10-C11-C12 71°; N10-C11-C12-C13 172°; C11-C12-C13-C14 177°; C12-C13-C14-C15 71°; C17-C18-O19-C20 145°	2.43

### N#C[C@]12CCC[C@H]1SCN2CCC[C@@H]1CCC[C@@H]1OC(F)(F)F

conformer	shape	relative energy (kcal/mol)
1	C9-N10-C11-C12 67°; N10-C11-C12-C13 48°; C11-C12-C13-C14 55°; C12-C13-C14-C15 180°; C17-C18-O19-C20 99°	0.00
2	C9-N10-C11-C12 70°; N10-C11-C12-C13 173°; C11-C12-C13-C14 180°; C12-C13-C14-C15 -177°; C17-C18-O19-C20 100°	1.34
3	C9-N10-C11-C12 170°; N10-C11-C12-C13 -64°; C11-C12-C13-C14 173°; C12-C13-C14-C15 -178°; C17-C18-O19-C20 101°	2.11
4	C9-N10-C11-C12 166°; N10-C11-C12-C13 -62°; C11-C12-C13-C14 174°; C12-C13-C14-C15 -178°; C17-C18-O19-C20 100°	2.91
5	C9-N10-C11-C12 76°; N10-C11-C12-C13 176°; C11-C12-C13-C14 180°; C12-C13-C14-C15 -65°; C17-C18-O19-C20 105°	3.41

### N#C[C@]12CCC[C@@H]1SCN2CCC[C@H]1CCC[C@H]1OC(F)(F)F

conformer	shape	relative energy (kcal/mol)
1	C9-N10-C11-C12 74°; N10-C11-C12-C13 82°; C11-C12-C13-C14 -59°; C12-C13-C14-C15 -178°; C17-C18-O19-C20 -96°	0.00
2	C9-N10-C11-C12 65°; N10-C11-C12-C13 57°; C11-C12-C13-C14 179°; C12-C13-C14-C15 71°; C17-C18-O19-C20 -156°	1.28
3	C9-N10-C11-C12 166°; N10-C11-C12-C13 -175°; C11-C12-C13-C14 178°; C12-C13-C14-C15 71°; C17-C18-O19-C20 -156°	2.51

### N#C[C@]12CCCN[C@H]1CO2

conformer	shape	relative energy (kcal/mol)
1	differs in other angles	0.00
2	differs in other angles	0.89
3	differs in other angles	1.07
4	differs in other angles	1.77

### N#C[C@]12CCCN[C@@H]1CO2

conformer	shape	relative energy (kcal/mol)
1	C2 on C3 axial; O10 on C3 equatorial; C9 on C8 equatorial	0.00
2	C2 on C3 axial; O10 on C3 equatorial; C9 on C8 equatorial	1.63
3	differs in other angles	5.34